## Calculated isomers (isolated molecules, 298.15 K)

### C8H9NO (±1.9 kJ/mol)

isomer	enthalpy above the lowest of these (kJ/mol)
Cc1ccccc1C(N)=O	0
N#CCCC=C=C[C@H]1CO1	367

### C15H21N (±1.1 kJ/mol)

isomer	enthalpy above the lowest of these (kJ/mol)
c1ccc2c(c1)CCC[C@H]1CCNC[C@@H]1C2	0
c1ccc2c(c1)CCC[C@H]1CCNC[C@H]1C2	8

### C5H8O3Si (±0.8 kJ/mol)

isomer	enthalpy above the lowest of these (kJ/mol)
O=C[C@H](O)/C=C/C(=O)[SiH3]	0
O=C[C@H](O)/C=C\C(=O)[SiH3]	1

### C17H12N4 (±4 kJ/mol)

isomer	enthalpy above the lowest of these (kJ/mol)
C(=C/c1c2ccccc2cc2cccnc12)/c1cnn[nH]1	0
C(#C[C@H]1CNc2cc3cnccc3nc21)c1cccnc1	66